## Effects of one substituent (calculated, gas phase, 298.15 K, ±0.6 kcal/mol)

### Bond dissociation enthalpy

substituent: molecule; product; bond dissociation enthalpy (kcal/mol)
- benzyl: N#Cc1cc(Cc2ccccc2)[nH]n1; N#CC1=N[N]C(Cc2ccccc2)=C1 + [H]; 107.1
- phenyl: N#Cc1cc(-c2ccccc2)[nH]n1; N#CC1=N[N]C(c2ccccc2)=C1 + [H]; 100.7
- acetoxy: CC(=O)Oc1cc(C#N)n[nH]1; CC(=O)OC1=CC(C#N)=N[N]1 + [H]; 103.0
- H: N#Cc1cc[nH]n1; N#CC1=N[N]C=C1 + [H]; 109.8
- carboxy: N#Cc1cc(C(=O)O)[nH]n1; N#CC1=N[N]C(C(=O)O)=C1 + [H]; 113.6
- dimethylamino: CN(C)c1cc(C#N)n[nH]1; CN(C)C1=CC(C#N)=N[N]1 + [H]; 86.7
- hydroxymethyl: N#Cc1cc(CO)[nH]n1; N#CC1=N[N]C(CO)=C1 + [H]; 107.6
- methyl: Cc1cc(C#N)n[nH]1; CC1=CC(C#N)=N[N]1 + [H]; 106.0
- methylthio: CSc1cc(C#N)n[nH]1; CSC1=CC(C#N)=N[N]1 + [H]; 97.3
- isopropyl: CC(C)c1cc(C#N)n[nH]1; CC(C)C1=CC(C#N)=N[N]1 + [H]; 105.8
- chloro: N#Cc1cc(Cl)[nH]n1; N#CC1=N[N]C(Cl)=C1 + [H]; 104.6
- ethynyl: C#Cc1cc(C#N)n[nH]1; C#CC1=CC(C#N)=N[N]1 + [H]; 105.5
- ethyl: CCc1cc(C#N)n[nH]1; CCC1=CC(C#N)=N[N]1 + [H]; 105.9
- aminomethyl: N#Cc1cc(CN)[nH]n1; N#CC1=N[N]C(CN)=C1 + [H]; 108.0
- nitro: N#Cc1cc([N+](=O)[O-])[nH]n1; N#CC1=N[N]C([N+](=O)[O-])=C1 + [H]; 113.2
- fluoro: N#Cc1cc(F)[nH]n1; N#CC1=N[N]C(F)=C1 + [H]; 103.0
- carbamoyl: N#Cc1cc(C(N)=O)[nH]n1; N#CC1=N[N]C(C(N)=O)=C1 + [H]; 108.9
- trifluoromethyl: N#Cc1cc(C(F)(F)F)[nH]n1; N#CC1=N[N]C(C(F)(F)F)=C1 + [H]; 111.9
- mercapto: N#Cc1cc(S)[nH]n1; N#CC1=N[N]C(S)=C1 + [H]; 99.0
- tert-butyl: CC(C)(C)c1cc(C#N)n[nH]1; CC(C)(C)C1=CC(C#N)=N[N]1 + [H]; 105.5

substituent: molecule; product; bond dissociation enthalpy (kcal/mol)
- cyclobutyl: O=C(CO)C(=O)C1CCC1; O=[C]CO + O=[C]C1CCC1; 75.3
- H: O=CC(=O)CO; [CH]=O + O=[C]CO; 73.5
- tert-butyl: CC(C)(C)C(=O)C(=O)CO; CC(C)(C)[C]=O + O=[C]CO; 73.1
- 4-cyanophenyl: N#Cc1ccc(C(=O)C(=O)CO)cc1; N#Cc1ccc([C]=O)cc1 + O=[C]CO; 74.1
- carbamoyl: NC(=O)C(=O)C(=O)CO; NC(=O)[C]=O + O=[C]CO; 74.4
- difluoromethyl: O=C(CO)C(=O)C(F)F; O=[C]CO + O=[C]C(F)F; 73.8

### Proton affinity

substituent: molecule; product; proton affinity (kcal/mol)
- mercapto: O=CC(S)NC(=O)c1ccccc1; O=CC(S)NC(=[OH+])c1ccccc1; 213.3
- cyano: N#CC(C=O)NC(=O)c1ccccc1; N#CC(C=O)NC(=[OH+])c1ccccc1; 204.9
- nitro: O=CC(NC(=O)c1ccccc1)[N+](=O)[O-]; O=CC(NC(=[OH+])c1ccccc1)[N+](=O)[O-]; 205.1
- bromo: O=CC(Br)NC(=O)c1ccccc1; O=CC(Br)NC(=[OH+])c1ccccc1; 209.3
- carboxy: O=CC(NC(=O)c1ccccc1)C(=O)O; O=CC(NC(=[OH+])c1ccccc1)C(=O)O; 212.5
- methylthio: CSC(C=O)NC(=O)c1ccccc1; CSC(C=O)NC(=[OH+])c1ccccc1; 215.2
- chloro: O=CC(Cl)NC(=O)c1ccccc1; O=CC(Cl)NC(=[OH+])c1ccccc1; 209.3
- ethynyl: C#CC(C=O)NC(=O)c1ccccc1; C#CC(C=O)NC(=[OH+])c1ccccc1; 215.2
- hydroxy: O=CC(O)NC(=O)c1ccccc1; O=CC(O)NC(=[OH+])c1ccccc1; 210.1
- carbamoyl: NC(=O)C(C=O)NC(=O)c1ccccc1; NC(=O)C(C=O)NC(=[OH+])c1ccccc1; 216.7
- vinyl: C=CC(C=O)NC(=O)c1ccccc1; C=CC(C=O)NC(=[OH+])c1ccccc1; 217.3
- tert-butyl: CC(C)(C)C(C=O)NC(=O)c1ccccc1; CC(C)(C)C(C=O)NC(=[OH+])c1ccccc1; 218.2
- methoxycarbonyl: COC(=O)C(C=O)NC(=O)c1ccccc1; COC(=O)C(C=O)NC(=[OH+])c1ccccc1; 217.9
- acetoxy: CC(=O)OC(C=O)NC(=O)c1ccccc1; CC(=O)OC(C=O)NC(=[OH+])c1ccccc1; 220.2
- methyl: CC(C=O)NC(=O)c1ccccc1; CC(C=O)NC(=[OH+])c1ccccc1; 214.9
- trifluoromethyl: O=CC(NC(=O)c1ccccc1)C(F)(F)F; O=CC(NC(=[OH+])c1ccccc1)C(F)(F)F; 208.8
- fluoro: O=CC(F)NC(=O)c1ccccc1; O=CC(F)NC(=[OH+])c1ccccc1; 208.3
- phenyl: O=CC(NC(=O)c1ccccc1)c1ccccc1; O=CC(NC(=[OH+])c1ccccc1)c1ccccc1; 219.6
- aminomethyl: NCC(C=O)NC(=O)c1ccccc1; NCC(C=O)NC(=[OH+])c1ccccc1; 220.1
- H: O=CCNC(=O)c1ccccc1; O=CCNC(=[OH+])c1ccccc1; 215.6